## Conformers, calculated (isolated molecules, atoms numbered as in the SMILES, hydrogens last, ±0.4 kJ/mol)

### N#CC[C@H](Cc1ccc(C#N)cc1)C(=O)O

| conformer | shape | energy above the lowest (kJ/mol) |
| --- | --- | --- |
| 1 | C2-C3-C4-C5 -57°; C3-C4-C5-C6 -58°; C4-C5-C6-C7 -83°; C3-C4-C14-O15 2°; C4-C14-O16-H26 178° | 0.00 |
| 2 | C2-C3-C4-C5 52°; C3-C4-C5-C6 57°; C4-C5-C6-C7 76°; C3-C4-C14-O15 -5°; C4-C14-O16-H26 179° | 3.28 |
| 3 | C2-C3-C4-C5 -63°; C3-C4-C5-C6 174°; C4-C5-C6-C7 -84°; C3-C4-C14-O15 79°; C4-C14-O16-H26 178° | 4.00 |
| 4 | C2-C3-C4-C5 -173°; C3-C4-C5-C6 64°; C4-C5-C6-C7 -106°; C3-C4-C14-O15 31°; C4-C14-O16-H26 -178° | 7.44 |
| 5 | C2-C3-C4-C5 -62°; C3-C4-C5-C6 179°; C4-C5-C6-C7 -80°; C3-C4-C14-O15 -115°; C4-C14-O16-H26 -179° | 8.89 |

### N#CC[C@H](N)C(=O)O

| conformer | shape | energy above the lowest (kJ/mol) |
| --- | --- | --- |
| 1 | C2-C3-C4-N5 -59°; C3-C4-N5-H12 -40°; C3-C4-C6-O7 -32°; C4-C6-O8-H14 -5°; hydrogen bond O8-H···N5 1.96 Å | 0.00 |
| 2 | C2-C3-C4-N5 63°; C3-C4-N5-H12 -179°; C3-C4-C6-O7 133°; C4-C6-O8-H14 -179° | 1.93 |
| 3 | C2-C3-C4-N5 -62°; C3-C4-N5-H12 35°; C3-C4-C6-O7 -72°; C4-C6-O8-H14 2°; hydrogen bond O8-H···N5 1.93 Å | 3.19 |
| 4 | C2-C3-C4-N5 -62°; C3-C4-N5-H12 65°; C3-C4-C6-O7 -13°; C4-C6-O8-H14 179° | 3.77 |
| 5 | C2-C3-C4-N5 -61°; C3-C4-N5-H12 79°; C3-C4-C6-O7 141°; C4-C6-O8-H14 -177° | 3.78 |

### N#CCC[C@H](Br)C(=O)O

| conformer | shape | energy above the lowest (kJ/mol) |
| --- | --- | --- |
| 1 | C2-C3-C4-C5 -59°; C3-C4-C5-Br6 -64°; C4-C5-C7-O8 17°; C5-C7-O9-H15 -179° | 0.00 |
| 2 | C2-C3-C4-C5 58°; C3-C4-C5-Br6 -176°; C4-C5-C7-O8 16°; C5-C7-O9-H15 -178° | 0.10 |
| 3 | C2-C3-C4-C5 -59°; C3-C4-C5-Br6 -64°; C4-C5-C7-O8 -135°; C5-C7-O9-H15 179° | 4.58 |
| 4 | C2-C3-C4-C5 -179°; C3-C4-C5-Br6 56°; C4-C5-C7-O8 16°; C5-C7-O9-H15 -179° | 4.62 |
| 5 | C2-C3-C4-C5 -177°; C3-C4-C5-Br6 -63°; C4-C5-C7-O8 22°; C5-C7-O9-H15 -178° | 5.02 |

### N#CCCC(C(=O)O)C(=O)O

| conformer | shape | energy above the lowest (kJ/mol) |
| --- | --- | --- |
| 1 | C2-C3-C4-C5 58°; C3-C4-C5-C6 66°; C4-C5-C6-O7 9°; C5-C6-O8-H17 -178°; C4-C5-C9-O10 -98° | 0.00 |
| 2 | C2-C3-C4-C5 -61°; C3-C4-C5-C6 -58°; C4-C5-C6-O7 -37°; C5-C6-O8-H17 -6°; C4-C5-C9-O10 -142°; hydrogen bond O8-H···O10 1.71 Å | 1.31 |
| 3 | C2-C3-C4-C5 58°; C3-C4-C5-C6 -171°; C4-C5-C6-O7 101°; C5-C6-O8-H17 178°; C4-C5-C9-O10 2° | 2.03 |
| 4 | C2-C3-C4-C5 -180°; C3-C4-C5-C6 69°; C4-C5-C6-O7 -8°; C5-C6-O8-H17 178°; C4-C5-C9-O10 100° | 3.47 |
| 5 | C2-C3-C4-C5 -175°; C3-C4-C5-C6 174°; C4-C5-C6-O7 101°; C5-C6-O8-H17 177°; C4-C5-C9-O10 -12° | 4.72 |

### N#CCC[C@H](C(=O)O)c1ccc(C(F)(F)F)cc1

| conformer | shape | energy above the lowest (kJ/mol) |
| --- | --- | --- |
| 1 | C2-C3-C4-C5 56°; C3-C4-C5-C6 178°; C4-C5-C6-O7 -27°; C5-C6-O8-H24 177°; C4-C5-C9-C10 -109° | 0.00 |
| 2 | C2-C3-C4-C5 -59°; C3-C4-C5-C6 -63°; C4-C5-C6-O7 -22°; C5-C6-O8-H24 178°; C4-C5-C9-C10 -112° | 1.31 |
| 3 | C2-C3-C4-C5 -177°; C3-C4-C5-C6 -63°; C4-C5-C6-O7 -28°; C5-C6-O8-H24 177°; C4-C5-C9-C10 66° | 6.45 |
| 4 | C2-C3-C4-C5 179°; C3-C4-C5-C6 -180°; C4-C5-C6-O7 -34°; C5-C6-O8-H24 177°; C4-C5-C9-C10 -118° | 7.24 |

### N#CCC[C@H](C(N)=O)C(=O)O

| conformer | shape | energy above the lowest (kJ/mol) |
| --- | --- | --- |
| 1 | C2-C3-C4-C5 -61°; C3-C4-C5-C6 -70°; C4-C5-C6-N7 177°; C5-C6-N7-H17 15°; C4-C5-C9-O10 -170°; hydrogen bond N7-H···O10 2.15 Å | 0.00 |
| 2 | C2-C3-C4-C5 62°; C3-C4-C5-C6 -131°; C4-C5-C6-N7 76°; C5-C6-N7-H17 -178°; C4-C5-C9-O10 -65°; hydrogen bond O11-H···O8 1.68 Å | 0.59 |
| 3 | C2-C3-C4-C5 -58°; C3-C4-C5-C6 -67°; C4-C5-C6-N7 169°; C5-C6-N7-H17 13°; C4-C5-C9-O10 17° | 1.75 |
| 4 | C2-C3-C4-C5 63°; C3-C4-C5-C6 60°; C4-C5-C6-N7 -145°; C5-C6-N7-H17 11°; C4-C5-C9-O10 138°; hydrogen bond N7-H···O10 1.91 Å | 2.74 |
| 5 | C2-C3-C4-C5 -65°; C3-C4-C5-C6 -65°; C4-C5-C6-N7 -93°; C5-C6-N7-H17 -13°; C4-C5-C9-O10 89°; hydrogen bond N7-H···O10 1.97 Å | 3.94 |